Conformers of C=CO[C@H](/C=C\C(=O)OC)C(N)=O (calculated, isolated molecules, atoms numbered as in the SMILES, hydrogens last, from a machine-learned potential, ±0.4 kJ/mol):

conformer,shape,energy above the lowest (kJ/mol)
1,C1-C2-O3-C4 -2°; C2-O3-C4-C5 -79°; O3-C4-C5-C6 142°; C5-C6-C7-O8 -16°; C6-C7-O9-C10 -180°,0.00
2,C1-C2-O3-C4 1°; C2-O3-C4-C5 -75°; O3-C4-C5-C6 151°; C5-C6-C7-O8 13°; C6-C7-O9-C10 -180°; hydrogen bond N12-H···O8 2.03 Å,0.89
3,C1-C2-O3-C4 -2°; C2-O3-C4-C5 -168°; O3-C4-C5-C6 -27°; C5-C6-C7-O8 -45°; C6-C7-O9-C10 178°; hydrogen bond N12-H···O8 1.97 Å,4.27
4,C1-C2-O3-C4 169°; C2-O3-C4-C5 -79°; O3-C4-C5-C6 111°; C5-C6-C7-O8 -15°; C6-C7-O9-C10 -180°,4.58
5,C1-C2-O3-C4 -6°; C2-O3-C4-C5 -163°; O3-C4-C5-C6 143°; C5-C6-C7-O8 -14°; C6-C7-O9-C10 -180°,5.32